## Bond strengths, computed (gas phase, 298.15 K, some bonds left out, from a machine-learned potential, ±0.6 kcal/mol)

### O=C(c1nnns1)C1CSCC1[N+](=O)[O-]

{"bond": "C-C", "radicals_formed": "O=[C]C1CSCC1[N+](=O)[O-] + [c]1nnns1", "bond_dissociation_enthalpy_kcal_per_mol": 100.3}
{"bond": "C-C", "radicals_formed": "O=[C]c1nnns1 + O=[N+]([O-])C1[CH]CSC1", "bond_dissociation_enthalpy_kcal_per_mol": 86.6}
{"bond": "C-H", "radicals_formed": "O=C([C]1CSCC1[N+](=O)[O-])c1nnns1 + [H] (hydrogen atom)", "bond_dissociation_enthalpy_kcal_per_mol": 89.4}
{"bond": "C-H", "radicals_formed": "O=C(c1nnns1)C1[CH]SCC1[N+](=O)[O-] + [H] (hydrogen atom)", "bond_dissociation_enthalpy_kcal_per_mol": 90.5}
{"bond": "C-H", "radicals_formed": "O=C(c1nnns1)C1CS[CH]C1[N+](=O)[O-] + [H] (hydrogen atom)", "bond_dissociation_enthalpy_kcal_per_mol": 89.7}
{"bond": "C-H", "radicals_formed": "O=C(c1nnns1)C1CSC[C]1[N+](=O)[O-] + [H] (hydrogen atom)", "bond_dissociation_enthalpy_kcal_per_mol": 95.3}

### CC(C)(C)C=Cc1cccc(CC(=O)O)c1

{"bond": "C-C", "radicals_formed": "[CH3] (methyl radical) + C[C](C)C=Cc1cccc(CC(=O)O)c1", "bond_dissociation_enthalpy_kcal_per_mol": 68.7}
{"bond": "C-C", "radicals_formed": "C[C](C)C (tert-butyl radical) + [CH]=Cc1cccc(CC(=O)O)c1", "bond_dissociation_enthalpy_kcal_per_mol": 98.2}
{"bond": "C-C", "radicals_formed": "[CH]=CC(C)(C)C + O=C(O)Cc1c[c]ccc1", "bond_dissociation_enthalpy_kcal_per_mol": 116.3}
{"bond": "C-C", "radicals_formed": "CC(C)(C)C=Cc1c[c]ccc1 + [CH2]C(=O)O", "bond_dissociation_enthalpy_kcal_per_mol": 98.0}
{"bond": "C-C", "radicals_formed": "[CH2]c1cccc(C=CC(C)(C)C)c1 + O=[C]O", "bond_dissociation_enthalpy_kcal_per_mol": 79.6}
{"bond": "C-O", "radicals_formed": "CC(C)(C)C=Cc1cccc(C[C]=O)c1 + [OH] (hydroxyl radical)", "bond_dissociation_enthalpy_kcal_per_mol": 109.1}
{"bond": "C-H", "radicals_formed": "[CH2]C(C)(C)C=Cc1cccc(CC(=O)O)c1 + [H] (hydrogen atom)", "bond_dissociation_enthalpy_kcal_per_mol": 102.3}
{"bond": "C-H", "radicals_formed": "CC(C)(C)[C]=Cc1cccc(CC(=O)O)c1 + [H] (hydrogen atom)", "bond_dissociation_enthalpy_kcal_per_mol": 107.7}
{"bond": "C-H", "radicals_formed": "CC(C)(C)C=[C]c1cccc(CC(=O)O)c1 + [H] (hydrogen atom)", "bond_dissociation_enthalpy_kcal_per_mol": 102.7}
{"bond": "C-H", "radicals_formed": "CC(C)(C)C=Cc1[c]ccc(CC(=O)O)c1 + [H] (hydrogen atom)", "bond_dissociation_enthalpy_kcal_per_mol": 113.1}
{"bond": "C-H", "radicals_formed": "CC(C)(C)C=Cc1c[c]cc(CC(=O)O)c1 + [H] (hydrogen atom)", "bond_dissociation_enthalpy_kcal_per_mol": 112.7}
{"bond": "C-H", "radicals_formed": "CC(C)(C)C=Cc1cc[c]c(CC(=O)O)c1 + [H] (hydrogen atom)", "bond_dissociation_enthalpy_kcal_per_mol": 113.4}
{"bond": "C-H", "radicals_formed": "CC(C)(C)C=Cc1cccc([CH]C(=O)O)c1 + [H] (hydrogen atom)", "bond_dissociation_enthalpy_kcal_per_mol": 83.8}
{"bond": "O-H", "radicals_formed": "CC(C)(C)C=Cc1cccc(CC([O])=O)c1 + [H] (hydrogen atom)", "bond_dissociation_enthalpy_kcal_per_mol": 109.2}
{"bond": "C-H", "radicals_formed": "CC(C)(C)C=Cc1[c]c(CC(=O)O)ccc1 + [H] (hydrogen atom)", "bond_dissociation_enthalpy_kcal_per_mol": 112.4}

### N#CC(N)(CCC(=O)O)c1ccncc1

{"bond": "C-C", "radicals_formed": "[C]#N + N[C](CCC(=O)O)c1ccncc1", "bond_dissociation_enthalpy_kcal_per_mol": 97.6}
{"bond": "C-N", "radicals_formed": "N#C[C](CCC(=O)O)c1ccncc1 + [NH2] (amino radical)", "bond_dissociation_enthalpy_kcal_per_mol": 70.4}
{"bond": "C-C", "radicals_formed": "N#C[C](N)c1ccncc1 + [CH2]CC(=O)O", "bond_dissociation_enthalpy_kcal_per_mol": 66.5}
{"bond": "C-C", "radicals_formed": "[CH2]C(N)(C#N)c1ccncc1 + [CH2]C(=O)O", "bond_dissociation_enthalpy_kcal_per_mol": 88.7}
{"bond": "C-C", "radicals_formed": "[CH2]CC(N)(C#N)c1ccncc1 + O=[C]O", "bond_dissociation_enthalpy_kcal_per_mol": 92.9}
{"bond": "C-O", "radicals_formed": "N#CC(N)(CC[C]=O)c1ccncc1 + [OH] (hydroxyl radical)", "bond_dissociation_enthalpy_kcal_per_mol": 110.7}
{"bond": "C-C", "radicals_formed": "N#C[C](N)CCC(=O)O + [c]1ccncc1", "bond_dissociation_enthalpy_kcal_per_mol": 85.8}
{"bond": "N-H", "radicals_formed": "N#CC([NH])(CCC(=O)O)c1ccncc1 + [H] (hydrogen atom)", "bond_dissociation_enthalpy_kcal_per_mol": 104.2}
{"bond": "C-H", "radicals_formed": "N#CC(N)([CH]CC(=O)O)c1ccncc1 + [H] (hydrogen atom)", "bond_dissociation_enthalpy_kcal_per_mol": 101.1}
{"bond": "C-H", "radicals_formed": "N#CC(N)(C[CH]C(=O)O)c1ccncc1 + [H] (hydrogen atom)", "bond_dissociation_enthalpy_kcal_per_mol": 95.5}
{"bond": "O-H", "radicals_formed": "N#CC(N)(CCC([O])=O)c1ccncc1 + [H] (hydrogen atom)", "bond_dissociation_enthalpy_kcal_per_mol": 110.4}
{"bond": "C-H", "radicals_formed": "N#CC(N)(CCC(=O)O)c1[c]cncc1 + [H] (hydrogen atom)", "bond_dissociation_enthalpy_kcal_per_mol": 113.8}
{"bond": "C-H", "radicals_formed": "N#CC(N)(CCC(=O)O)c1c[c]ncc1 + [H] (hydrogen atom)", "bond_dissociation_enthalpy_kcal_per_mol": 107.6}

### FC(F)(F)Oc1ccco1 (2-trifluoromethoxyfuran)

{"bond": "C-F", "radicals_formed": "[F] (fluorine atom) + F[C](F)Oc1ccco1", "bond_dissociation_enthalpy_kcal_per_mol": 127.3}
{"bond": "C-O", "radicals_formed": "F[C](F)F + [O]c1ccco1", "bond_dissociation_enthalpy_kcal_per_mol": 59.3}
{"bond": "C-O", "radicals_formed": "[O]C(F)(F)F + [c]1ccco1", "bond_dissociation_enthalpy_kcal_per_mol": 114.8}
{"bond": "C-H", "radicals_formed": "FC(F)(F)Oc1[c]cco1 + [H] (hydrogen atom)", "bond_dissociation_enthalpy_kcal_per_mol": 120.9}
{"bond": "C-H", "radicals_formed": "FC(F)(F)Oc1c[c]co1 + [H] (hydrogen atom)", "bond_dissociation_enthalpy_kcal_per_mol": 120.2}
{"bond": "C-H", "radicals_formed": "FC(F)(F)Oc1cc[c]o1 + [H] (hydrogen atom)", "bond_dissociation_enthalpy_kcal_per_mol": 119.9}

### C=C(C(=O)O)C1CC1

{"bond": "C-C", "radicals_formed": "C=[C]C1CC1 + O=[C]O", "bond_dissociation_enthalpy_kcal_per_mol": 100.4}
{"bond": "C-O", "radicals_formed": "C=C([C]=O)C1CC1 + [OH] (hydroxyl radical)", "bond_dissociation_enthalpy_kcal_per_mol": 107.8}
{"bond": "C-C", "radicals_formed": "C=[C]C(=O)O + [CH]1CC1", "bond_dissociation_enthalpy_kcal_per_mol": 111.9}
{"bond": "C-H", "radicals_formed": "[CH]=C(C(=O)O)C1CC1 + [H] (hydrogen atom)", "bond_dissociation_enthalpy_kcal_per_mol": 111.9}
{"bond": "O-H", "radicals_formed": "C=C(C([O])=O)C1CC1 + [H] (hydrogen atom)", "bond_dissociation_enthalpy_kcal_per_mol": 108.9}
{"bond": "C-H", "radicals_formed": "C=C([C]1CC1)C(=O)O + [H] (hydrogen atom)", "bond_dissociation_enthalpy_kcal_per_mol": 96.0}
{"bond": "C-H", "radicals_formed": "C=C(C(=O)O)C1[CH]C1 + [H] (hydrogen atom)", "bond_dissociation_enthalpy_kcal_per_mol": 108.5}